Conformers, computed (isolated molecules, atoms numbered as in the SMILES, hydrogens last, ±0.004 eV)

C#C/C=C/C=C\C=C\[SiH3]:

conformer	shape	ΔE (eV)
1	C3-C4-C5-C6 180°; C5-C6-C7-C8 180°	0.000
2	C3-C4-C5-C6 -175°; C5-C6-C7-C8 42°	0.137
3	C3-C4-C5-C6 -40°; C5-C6-C7-C8 173°	0.151

C#C/C=C/C=C/C=C/c1ccc(C(F)(F)F)cc1:

conformer	shape	ΔE (eV)
1	C3-C4-C5-C6 -180°; C5-C6-C7-C8 180°; C7-C8-C9-C10 175°; C11-C12-C13-F14 74°	0.000
2	C3-C4-C5-C6 -179°; C5-C6-C7-C8 25°; C7-C8-C9-C10 15°; C11-C12-C13-F14 -136°	0.144
3	C3-C4-C5-C6 -21°; C5-C6-C7-C8 179°; C7-C8-C9-C10 170°; C11-C12-C13-F14 74°	0.144
4	C3-C4-C5-C6 28°; C5-C6-C7-C8 28°; C7-C8-C9-C10 -169°; C11-C12-C13-F14 83°	0.283

C#C/C=C/C=C/C=C\c1ccc(C(F)(F)F)cc1:

conformer	shape	ΔE (eV)
1	C3-C4-C5-C6 180°; C5-C6-C7-C8 176°; C7-C8-C9-C10 -40°; C11-C12-C13-F14 128°	0.000
2	C3-C4-C5-C6 -179°; C5-C6-C7-C8 -176°; C7-C8-C9-C10 -141°; C11-C12-C13-F14 108°	0.000
3	C3-C4-C5-C6 20°; C5-C6-C7-C8 -176°; C7-C8-C9-C10 -141°; C11-C12-C13-F14 -45°	0.138
4	C3-C4-C5-C6 -19°; C5-C6-C7-C8 176°; C7-C8-C9-C10 -41°; C11-C12-C13-F14 134°	0.139
5	C3-C4-C5-C6 -178°; C5-C6-C7-C8 -35°; C7-C8-C9-C10 138°; C11-C12-C13-F14 29°	0.165